Conformers, calculated (isolated molecules, atoms numbered as in the SMILES, hydrogens last, ±0.1 kcal/mol)

**C=C[C@@H](CC#N)O/C=C\c1ccncc1**

conformer	shape	ΔE (kcal/mol)
1	C1-C2-C3-C4 -112°; C2-C3-C4-C5 -61°; C2-C3-O7-C8 78°; C3-O7-C8-C9 -168°; C8-C9-C10-C11 -3°	0.00
2	C1-C2-C3-C4 118°; C2-C3-C4-C5 60°; C2-C3-O7-C8 70°; C3-O7-C8-C9 -173°; C8-C9-C10-C11 10°	0.21
3	C1-C2-C3-C4 118°; C2-C3-C4-C5 179°; C2-C3-O7-C8 67°; C3-O7-C8-C9 174°; C8-C9-C10-C11 -14°	0.52
4	C1-C2-C3-C4 118°; C2-C3-C4-C5 179°; C2-C3-O7-C8 68°; C3-O7-C8-C9 171°; C8-C9-C10-C11 -11°	0.53
5	C1-C2-C3-C4 115°; C2-C3-C4-C5 57°; C2-C3-O7-C8 159°; C3-O7-C8-C9 160°; C8-C9-C10-C11 -8°	1.49

**O/N=C/[C@@H]1C[C@@H](N[C@@]23CCCC[C@@H]2CCN3)c2nccnc21**

conformer	shape	ΔE (kcal/mol)
1	H23-O1-N2-C3 -180°; N2-C3-C4-C5 0°; C5-C6-N7-C8 -108°; C6-N7-C8-C9 63°; N7 on C8 axial; N16 on C8 equatorial; C14 on C13 axial	0.00
2	H23-O1-N2-C3 179°; N2-C3-C4-C5 -122°; C5-C6-N7-C8 -107°; C6-N7-C8-C9 64°; N7 on C8 axial; N16 on C8 equatorial; C14 on C13 axial	0.93
3	H23-O1-N2-C3 -178°; N2-C3-C4-C5 107°; C5-C6-N7-C8 -111°; C6-N7-C8-C9 64°; N7 on C8 axial; N16 on C8 equatorial; C14 on C13 axial	1.06
4	H23-O1-N2-C3 -178°; N2-C3-C4-C5 107°; C5-C6-N7-C8 -87°; C6-N7-C8-C9 -173°; N7 on C8 axial; N16 on C8 equatorial; C14 on C13 axial	1.75
5	H23-O1-N2-C3 179°; N2-C3-C4-C5 -123°; C5-C6-N7-C8 -98°; C6-N7-C8-C9 63°; N7 on C8 axial; N16 on C8 equatorial; C14 on C13 axial	2.32

**O/N=C/[C@@H]1C[C@@H](N[C@]23CCCC[C@@H]2CCN3)c2nccnc21**

conformer	shape	ΔE (kcal/mol)
1	H23-O1-N2-C3 179°; N2-C3-C4-C5 1°; C5-C6-N7-C8 -78°; C6-N7-C8-C9 -47°; N7 on C8 axial; N16 on C8 equatorial; C14 on C13 equatorial	0.00
2	H23-O1-N2-C3 179°; N2-C3-C4-C5 -122°; C5-C6-N7-C8 -103°; C6-N7-C8-C9 -70°; N7 on C8 axial; N16 on C8 equatorial; C14 on C13 equatorial	0.93
3	H23-O1-N2-C3 -178°; N2-C3-C4-C5 100°; C5-C6-N7-C8 -158°; C6-N7-C8-C9 -145°; N7 on C8 axial; N16 on C8 equatorial; C14 on C13 equatorial; hydrogen bond N16-H···N18 2.20 Å	2.13
4	H23-O1-N2-C3 -180°; N2-C3-C4-C5 -8°; C5-C6-N7-C8 -61°; C6-N7-C8-C9 -51°; N7 on C8 axial; N16 on C8 equatorial; C14 on C13 equatorial	2.58
5	H23-O1-N2-C3 178°; N2-C3-C4-C5 -2°; C5-C6-N7-C8 89°; C6-N7-C8-C9 -58°; N7 on C8 axial; N16 on C8 equatorial; C14 on C13 equatorial; hydrogen bond N16-H···N18 2.04 Å	4.64

**O/N=C/[C@@H]1C[C@H](N[C@]23CCCC[C@H]2CCN3)c2nccnc21**

conformer	shape	ΔE (kcal/mol)
1	H23-O1-N2-C3 179°; N2-C3-C4-C5 -113°; C5-C6-N7-C8 98°; C6-N7-C8-C9 -67°; N7 on C8 axial; N16 on C8 equatorial; C14 on C13 axial	0.00
2	H23-O1-N2-C3 -180°; N2-C3-C4-C5 -11°; C5-C6-N7-C8 104°; C6-N7-C8-C9 -175°; N7 on C8 axial; N16 on C8 equatorial; C14 on C13 axial	0.10
3	H23-O1-N2-C3 179°; N2-C3-C4-C5 -121°; C5-C6-N7-C8 -171°; C6-N7-C8-C9 -43°; N7 on C8 equatorial; N16 on C8 axial; C14 on C13 equatorial	1.49
4	H23-O1-N2-C3 -178°; N2-C3-C4-C5 3°; C5-C6-N7-C8 101°; C6-N7-C8-C9 78°; N7 on C8 equatorial; N16 on C8 axial; C14 on C13 equatorial	3.05
5	H23-O1-N2-C3 -175°; N2-C3-C4-C5 124°; C5-C6-N7-C8 -66°; C6-N7-C8-C9 -59°; N7 on C8 equatorial; N16 on C8 axial; C14 on C13 equatorial	3.13